Reaction thermochemistry, calculated (gas phase, 298.15 K, machine-learned potential, ±0.02 eV)

reaction,type,reaction enthalpy (eV)
CN=C(CCl)P(C)C + Cl → CN=C(C)P(C)C + ClCl,reverse of the chlorination of a saturated carbon,1.131
CC + CN=CP(C)C → CN=C(C)P(C)C + C,reverse of the exchange of groups with methane,-0.220